# Vibrations of CC(=O)Nc1cccc2cc(N(C)C)[nH]c12, C12H15N3O (calculated, gas phase, harmonic)

Frequencies (harmonic, cm-1): 38, 48, 52, 92, 95, 115, 185, 190, 225, 239, 251, 273, 291, 332, 364, 394, 428, 507, 533, 556, 559, 574, 592, 613, 630, 653, 682, 706, 738, 743, 770, 796, 873, 890, 943, 961, 971, 1014, 1026, 1060, 1078, 1085, 1091, 1126, 1167, 1179, 1187, 1233, 1260, 1269, 1285, 1296, 1343, 1380, 1404, 1410, 1449, 1460, 1475, 1478, 1482, 1496, 1500, 1502, 1511, 1518, 1537, 1568, 1618, 1634, 1676, 1734, 2978, 2985, 3059, 3094, 3100, 3139, 3142, 3147, 3152, 3168, 3187, 3204, 3265, 3516, 3637
Zero-point energy: 677 kJ/mol
Entropy at 298.15 K (vibrations below 60 cm^-1 counted as 60): 516.0 J/(mol K)
Rotational constants (GHz): 0.706, 0.430, 0.274